Reaction thermochemistry, calculated (gas phase, 298.15 K, ±3 kJ/mol):

{"reaction": "CP(C)(=O)CB(O)O + chlorine, ClCl ⇌ CP(C)(=O)C(Cl)B(O)O + hydrogen chloride, Cl", "type": "chlorination of a saturated carbon", "heat_of_reaction_kj_per_mol": -115, "delta_g_kj_per_mol": -113, "log10_k": 19.7}
{"reaction": "CP(C)(=O)CB(O)O + chlorine, ClCl ⇌ CP(=O)(CCl)CB(O)O + hydrogen chloride, Cl", "type": "chlorination of a saturated carbon", "heat_of_reaction_kj_per_mol": -103, "delta_g_kj_per_mol": -100, "log10_k": 17.6}